**Bond dissociation enthalpy by substituent, calculated (isolated molecules, 298.15 K, machine-learned potential, ±2 kJ/mol)**

substituent,molecule,product,bond dissociation enthalpy (kJ/mol)
4-aminophenyl,CSC(N)Cc1ccc(N)cc1,CS[C](N)Cc1ccc(N)cc1 + [H],371
allyl,C=CCCC(N)SC,C=CCC[C](N)SC + [H],378
H,CSC(C)N,CS[C](C)N + [H],375
carboxymethyl,CSC(N)CCC(=O)O,CS[C](N)CCC(=O)O + [H],367
methoxymethyl,COCCC(N)SC,COCC[C](N)SC + [H],375
2-oxopropyl,CSC(N)CCC(C)=O,CS[C](N)CCC(C)=O + [H],371

substituent,molecule,product,bond dissociation enthalpy (kJ/mol)
benzyl,COCSCCc1ccccc1,COC[S] + [CH2]Cc1ccccc1,316
chloro,COCSCCl,COC[S] + [CH2]Cl,301
methoxycarbonyl,COCSCC(=O)OC,COC[S] + [CH2]C(=O)OC,290
formyl,COCSCC=O,COC[S] + [CH2]C=O,281
amino,COCSCN,COC[S] + [CH2]N,284
dimethylamino,COCSCN(C)C,COC[S] + [CH2]N(C)C,282
ethynyl,C#CCSCOC,C#C[CH2] + COC[S],260
mercapto,COCSCS,COC[S] + [CH2]S,282
vinyl,C=CCSCOC,[CH2]C=C + COC[S],255
H,COCSC,COC[S] + [CH3],310
methylthio,COCSCSC,COC[S] + [CH2]SC,276
acetamido,COCSCNC(C)=O,COC[S] + [CH2]NC(C)=O,289
tert-butyl,COCSCC(C)(C)C,COC[S] + [CH2]C(C)(C)C,313
chloromethyl,COCSCCCl,COC[S] + [CH2]CCl,311
hydroxy,COCSCO,COC[S] + [CH2]O,307
cyano,COCSCC#N,COC[S] + [CH2]C#N,274
bromo,COCSCBr,COC[S] + [CH2]Br,308
fluoro,COCSCF,COC[S] + [CH2]F,317
phenyl,COCSCc1ccccc1,COC[S] + [CH2]c1ccccc1,265
methoxy,COCSCOC,[CH2]OC + COC[S],303
methylsulfonyl,COCSCS(C)(=O)=O,COC[S] + [CH2]S(C)(=O)=O,318
acetyl,COCSCC(C)=O,COC[S] + [CH2]C(C)=O,287
carbamoyl,COCSCC(N)=O,COC[S] + [CH2]C(N)=O,300
cyclopropyl,COCSCC1CC1,COC[S] + [CH2]C1CC1,302
carboxy,COCSCC(=O)O,COC[S] + [CH2]C(=O)O,287
trifluoromethyl,COCSCC(F)(F)F,COC[S] + [CH2]C(F)(F)F,316
hydroxymethyl,COCSCCO,COC[S] + [CH2]CO,324
aminomethyl,COCSCCN,COC[S] + [CH2]CN,315
methyl,CCSCOC,[CH2]C + COC[S],308
ethyl,CCCSCOC,[CH2]CC + COC[S],310
nitro,COCSC[N+](=O)[O-],COC[S] + [CH2][N+](=O)[O-],305
isopropyl,COCSCC(C)C,COC[S] + [CH2]C(C)C,313
acetoxy,COCSCOC(C)=O,COC[S] + [CH2]OC(C)=O,303

substituent,molecule,product,bond dissociation enthalpy (kJ/mol)
vinyl,C=Cc1ccc2c(C=C)c[nH]c2c1,C=Cc1c[c]c2c(C=C)c[nH]c2c1 + [H],467
trifluoromethyl,C=Cc1ccc2c(C(F)(F)F)c[nH]c2c1,C=Cc1c[c]c2c(C(F)(F)F)c[nH]c2c1 + [H],477
acetamido,C=Cc1ccc2c(NC(C)=O)c[nH]c2c1,C=Cc1c[c]c2c(NC(C)=O)c[nH]c2c1 + [H],470
methylsulfonyl,C=Cc1ccc2c(S(C)(=O)=O)c[nH]c2c1,C=Cc1c[c]c2c(S(C)(=O)=O)c[nH]c2c1 + [H],479
cyclopropyl,C=Cc1ccc2c(C3CC3)c[nH]c2c1,C=Cc1c[c]c2c(C3CC3)c[nH]c2c1 + [H],470
isopropyl,C=Cc1ccc2c(C(C)C)c[nH]c2c1,C=Cc1c[c]c2c(C(C)C)c[nH]c2c1 + [H],469
hydroxy,C=Cc1ccc2c(O)c[nH]c2c1,C=Cc1c[c]c2c(O)c[nH]c2c1 + [H],471
ethynyl,C#Cc1c[nH]c2cc(C=C)ccc12,C#Cc1c[nH]c2cc(C=C)c[c]c12 + [H],477
methylthio,C=Cc1ccc2c(SC)c[nH]c2c1,C=Cc1c[c]c2c(SC)c[nH]c2c1 + [H],475
mercapto,C=Cc1ccc2c(S)c[nH]c2c1,C=Cc1c[c]c2c(S)c[nH]c2c1 + [H],475
nitro,C=Cc1ccc2c([N+](=O)[O-])c[nH]c2c1,C=Cc1c[c]c2c([N+](=O)[O-])c[nH]c2c1 + [H],482
methyl,C=Cc1ccc2c(C)c[nH]c2c1,C=Cc1c[c]c2c(C)c[nH]c2c1 + [H],473
methoxycarbonyl,C=Cc1ccc2c(C(=O)OC)c[nH]c2c1,C=Cc1c[c]c2c(C(=O)OC)c[nH]c2c1 + [H],477
carbamoyl,C=Cc1ccc2c(C(N)=O)c[nH]c2c1,C=Cc1c[c]c2c(C(N)=O)c[nH]c2c1 + [H],466
cyano,C=Cc1ccc2c(C#N)c[nH]c2c1,C=Cc1c[c]c2c(C#N)c[nH]c2c1 + [H],478
acetyl,C=Cc1ccc2c(C(C)=O)c[nH]c2c1,C=Cc1c[c]c2c(C(C)=O)c[nH]c2c1 + [H],472
methoxy,C=Cc1ccc2c(OC)c[nH]c2c1,C=Cc1c[c]c2c(OC)c[nH]c2c1 + [H],477
ethyl,C=Cc1ccc2c(CC)c[nH]c2c1,C=Cc1c[c]c2c(CC)c[nH]c2c1 + [H],470
fluoro,C=Cc1ccc2c(F)c[nH]c2c1,C=Cc1c[c]c2c(F)c[nH]c2c1 + [H],476
benzyl,C=Cc1ccc2c(Cc3ccccc3)c[nH]c2c1,C=Cc1c[c]c2c(Cc3ccccc3)c[nH]c2c1 + [H],474
aminomethyl,C=Cc1ccc2c(CN)c[nH]c2c1,C=Cc1c[c]c2c(CN)c[nH]c2c1 + [H],471
formyl,C=Cc1ccc2c(C=O)c[nH]c2c1,C=Cc1c[c]c2c(C=O)c[nH]c2c1 + [H],478
amino,C=Cc1ccc2c(N)c[nH]c2c1,C=Cc1c[c]c2c(N)c[nH]c2c1 + [H],472
chloro,C=Cc1ccc2c(Cl)c[nH]c2c1,C=Cc1c[c]c2c(Cl)c[nH]c2c1 + [H],477
hydroxymethyl,C=Cc1ccc2c(CO)c[nH]c2c1,C=Cc1c[c]c2c(CO)c[nH]c2c1 + [H],475
H,C=Cc1ccc2cc[nH]c2c1,C=Cc1c[c]c2cc[nH]c2c1 + [H],473
tert-butyl,C=Cc1ccc2c(C(C)(C)C)c[nH]c2c1,C=Cc1c[c]c2c(C(C)(C)C)c[nH]c2c1 + [H],468
dimethylamino,C=Cc1ccc2c(N(C)C)c[nH]c2c1,C=Cc1c[c]c2c(N(C)C)c[nH]c2c1 + [H],470
phenyl,C=Cc1ccc2c(-c3ccccc3)c[nH]c2c1,C=Cc1c[c]c2c(-c3ccccc3)c[nH]c2c1 + [H],471
bromo,C=Cc1ccc2c(Br)c[nH]c2c1,C=Cc1c[c]c2c(Br)c[nH]c2c1 + [H],477
acetoxy,C=Cc1ccc2c(OC(C)=O)c[nH]c2c1,C=Cc1c[c]c2c(OC(C)=O)c[nH]c2c1 + [H],474
carboxy,C=Cc1ccc2c(C(=O)O)c[nH]c2c1,C=Cc1c[c]c2c(C(=O)O)c[nH]c2c1 + [H],480